Proton affinities, computed (gas phase, 298.15 K, from a machine-learned potential, ±2 kJ/mol)

CC(=N)CCl

{"ion_formed": "CC(=[NH2+])CCl", "atom": "N", "proton_affinity_kj_per_mol": 918.6}

O=CC1CCCSC1

{"ion_formed": "O=CC1CCC[SH+]C1", "atom": "S", "proton_affinity_kj_per_mol": 860.2}
{"ion_formed": "[OH+]=CC1CCCSC1", "atom": "O", "proton_affinity_kj_per_mol": 789.5}

CC(=O)OC=CC(=O)OCc1ccco1

{"ion_formed": "CC(=O)OC=CC(=[OH+])OCc1ccco1", "atom": "O", "proton_affinity_kj_per_mol": 877.5}
{"ion_formed": "CC(=[OH+])OC=CC(=O)OCc1ccco1", "atom": "O", "proton_affinity_kj_per_mol": 820.4}
{"ion_formed": "CC(=O)OC=CC(=O)[OH+]Cc1ccco1", "atom": "O", "proton_affinity_kj_per_mol": 799.0}

FC(F)C1CNOC1

{"ion_formed": "FC(F)C1C[NH2+]OC1", "atom": "N", "proton_affinity_kj_per_mol": 886.5}
{"ion_formed": "FC(F)C1CN[OH+]C1", "atom": "O", "proton_affinity_kj_per_mol": 790.0}

CCc1cc(C(C)C)nc(C)c1Oc1cccc(C(N)=O)n1

{"ion_formed": "CCc1cc(C(C)C)[nH+]c(C)c1Oc1cccc(C(N)=O)n1", "atom": "N", "proton_affinity_kj_per_mol": 977.4}
{"ion_formed": "CCc1cc(C(C)C)nc(C)c1Oc1cccc(C(N)=O)[nH+]1", "atom": "N", "proton_affinity_kj_per_mol": 930.7}
{"ion_formed": "CCc1cc(C(C)C)nc(C)c1Oc1cccc(C(N)=[OH+])n1", "atom": "O", "proton_affinity_kj_per_mol": 906.7}
{"ion_formed": "CCc1cc(C(C)C)nc(C)c1[OH+]c1cccc(C(N)=O)n1", "atom": "O", "proton_affinity_kj_per_mol": 769.5}

COCCSCC(F)(F)F

{"ion_formed": "C[OH+]CCSCC(F)(F)F", "atom": "O", "proton_affinity_kj_per_mol": 825.5}
{"ion_formed": "COCC[SH+]CC(F)(F)F", "atom": "S", "proton_affinity_kj_per_mol": 816.7}

COP(OC)OCNC(C)=O

{"ion_formed": "CO[PH+](OC)OCNC(C)=O", "atom": "P", "proton_affinity_kj_per_mol": 967.6}
{"ion_formed": "COP(OC)OCNC(C)=[OH+]", "atom": "O", "proton_affinity_kj_per_mol": 932.0}

CP(C)c1ccc([N+](=O)[O-])cc1

{"ion_formed": "C[PH+](C)c1ccc([N+](=O)[O-])cc1", "atom": "P", "proton_affinity_kj_per_mol": 925.3}